Electron affinities of radicals, computed (gas phase, 298.15 K, machine-learned potential, ±0.6 kcal/mol)

| radical | anion | electron affinity (kcal/mol) |
| --- | --- | --- |
| [CH2]C(=O)C(C)CCCC | [CH2-]C(=O)C(C)CCCC | 44.9 |
| CS(=O)(=O)[CH]C(O)=Cc1ccc([N+](=O)[O-])cc1 | CS(=O)(=O)[CH-]C(O)=Cc1ccc([N+](=O)[O-])cc1 | 67.9 |
| [CH2]S(=O)(=O)CC(O)=Cc1ccc([N+](=O)[O-])cc1 | [CH2-]S(=O)(=O)CC(O)=Cc1ccc([N+](=O)[O-])cc1 | 72.8 |
| CS(=O)(=O)CC([O])=Cc1ccc([N+](=O)[O-])cc1 | CS(=O)(=O)CC([O-])=Cc1ccc([N+](=O)[O-])cc1 | 76.3 |